# Deprotonation enthalpy by substituent, computed (gas phase, 298.15 K, machine-learned potential, ±0.6 kcal/mol)

| substituent | molecule | product | deprotonation enthalpy (kcal/mol) |
| --- | --- | --- | --- |
| cyclopropyl | c1cc(NCC2CC2)cc(C2CC2)c1 | c1cc([N-]CC2CC2)cc(C2CC2)c1 | 362.9 |
| methylsulfonyl | CS(=O)(=O)c1cccc(NCC2CC2)c1 | CS(=O)(=O)c1cccc([N-]CC2CC2)c1 | 351.8 |
| ethyl | CCc1cccc(NCC2CC2)c1 | CCc1cccc([N-]CC2CC2)c1 | 362.4 |
| nitro | O=[N+]([O-])c1cccc(NCC2CC2)c1 | O=[N+]([O-])c1cccc([N-]CC2CC2)c1 | 350.2 |
| tert-butyl | CC(C)(C)c1cccc(NCC2CC2)c1 | CC(C)(C)c1cccc([N-]CC2CC2)c1 | 362.3 |
| chloro | Clc1cccc(NCC2CC2)c1 | Clc1cccc([N-]CC2CC2)c1 | 355.8 |
| phenyl | c1ccc(-c2cccc(NCC3CC3)c2)cc1 | c1ccc(-c2cccc([N-]CC3CC3)c2)cc1 | 359.2 |
| benzyl | c1ccc(Cc2cccc(NCC3CC3)c2)cc1 | c1ccc(Cc2cccc([N-]CC3CC3)c2)cc1 | 360.0 |
| vinyl | C=Cc1cccc(NCC2CC2)c1 | C=Cc1cccc([N-]CC2CC2)c1 | 360.8 |
| ethynyl | C#Cc1cccc(NCC2CC2)c1 | C#Cc1cccc([N-]CC2CC2)c1 | 357.9 |
| aminomethyl | NCc1cccc(NCC2CC2)c1 | NCc1cccc([N-]CC2CC2)c1 | 359.7 |
| hydroxymethyl | OCc1cccc(NCC2CC2)c1 | OCc1cccc([N-]CC2CC2)c1 | 358.3 |
| trifluoromethyl | FC(F)(F)c1cccc(NCC2CC2)c1 | FC(F)(F)c1cccc([N-]CC2CC2)c1 | 353.8 |
| acetamido | CC(=O)Nc1cccc(NCC2CC2)c1 | CC(=O)Nc1cccc([N-]CC2CC2)c1 | 357.5 |
| hydroxy | Oc1cccc(NCC2CC2)c1 | Oc1cccc([N-]CC2CC2)c1 | 360.5 |
| H | c1ccc(NCC2CC2)cc1 | c1ccc([N-]CC2CC2)cc1 | 362.6 |
| isopropyl | CC(C)c1cccc(NCC2CC2)c1 | CC(C)c1cccc([N-]CC2CC2)c1 | 362.0 |
| dimethylamino | CN(C)c1cccc(NCC2CC2)c1 | CN(C)c1cccc([N-]CC2CC2)c1 | 362.8 |
| amino | Nc1cccc(NCC2CC2)c1 | Nc1cccc([N-]CC2CC2)c1 | 363.6 |
| fluoro | Fc1cccc(NCC2CC2)c1 | Fc1cccc([N-]CC2CC2)c1 | 357.6 |